Conformers of OC[C@@H]1CCNC[C@@H](Cl)C1 (calculated, isolated molecules, atoms numbered as in the SMILES, hydrogens last, machine-learned potential, ±0.1 kcal/mol):

conformer: shape | energy above the lowest (kcal/mol)
1: H11-O1-C2-C3 -13°; O1-C2-C3-C4 59°; hydrogen bond O1-H···N6 1.89 Å | 0.00
2: H11-O1-C2-C3 63°; O1-C2-C3-C4 -179° | 1.59
3: H11-O1-C2-C3 -180°; O1-C2-C3-C4 -62° | 1.88
4: H11-O1-C2-C3 179°; O1-C2-C3-C4 68° | 2.46
5: H11-O1-C2-C3 75°; O1-C2-C3-C4 -65° | 2.46